Proton affinities (calculated, isolated molecules, 298.15 K, machine-learned potential, ±2 kJ/mol):

C#Cc1ccc(C=O)cn1:

{"ion_formed": "C#Cc1ccc(C=O)c[nH+]1", "atom": "N", "proton_affinity_kj_per_mol": 906.6}
{"ion_formed": "C#Cc1ccc(C=[OH+])cn1", "atom": "O", "proton_affinity_kj_per_mol": 818.1}

CC(C)NC(N)=O:

{"ion_formed": "CC(C)NC(N)=[OH+]", "atom": "O", "proton_affinity_kj_per_mol": 904.6}

CS(=O)(=O)CC=Cc1cccc(C2CC2)c1:

{"ion_formed": "CS(=O)(=[OH+])CC=Cc1cccc(C2CC2)c1", "atom": "O", "proton_affinity_kj_per_mol": 845.7}

CCC(C)(C)O:

{"ion_formed": "CCC(C)(C)[OH2+]", "atom": "O", "proton_affinity_kj_per_mol": 817.2}

NCCNc1cccc(Br)c1:

{"ion_formed": "NCC[NH2+]c1cccc(Br)c1", "atom": "N", "proton_affinity_kj_per_mol": 933.3}
{"ion_formed": "[NH3+]CCNc1cccc(Br)c1", "atom": "N", "proton_affinity_kj_per_mol": 924.3}

OCNc1cccnc1:

{"ion_formed": "OCNc1ccc[nH+]c1", "atom": "N", "proton_affinity_kj_per_mol": 965.9}
{"ion_formed": "OC[NH2+]c1cccnc1", "atom": "N", "proton_affinity_kj_per_mol": 875.7}